Calculated reaction thermochemistry (isolated molecules, 298.15 K, from a machine-learned potential, ±0.6 kcal/mol):

reaction: type, heat of reaction (kcal/mol), Gibbs energy of reaction (kcal/mol)
- CN(CC1CC1)N=O + chlorine (ClCl) = CN(CC1(Cl)CC1)N=O + hydrogen chloride (Cl): chlorination of a saturated carbon, -29.6, -28.2
- CN(CC1CC1)N=O + hydrogen ([H][H]) = CCCCN(C)N=O: opening of the three-membered ring with hydrogen, -35.8, -27.8
- CN(CC1CC1)N=O + hydrogen ([H][H]) = CC(C)CN(C)N=O: opening of the three-membered ring with hydrogen, -38.4, -30.5
- CN(CC1CC1)N=O + methane (C) = methylcyclopropane (CC1CC1) + CN(C)N=O: exchange of groups with methane, 4.7, 2.4
- CN(CC1CC1)N=O + chlorine (ClCl) = CN(N=O)C(Cl)C1CC1 + hydrogen chloride (Cl): chlorination of a saturated carbon, -30.7, -30.1
- CN(CC1CCC1)N=O + hydrogen ([H][H]) = CCCCCN(C)N=O: opening of the four-membered ring with hydrogen, -33.9, -27.1
- CN(CC1CCC1)N=O + chlorine (ClCl) = O=NN(CCl)CC1CCC1 + hydrogen chloride (Cl): chlorination of a saturated carbon, -28.6, -27.8
- CN(CC1CCC1)N=O + hydrogen ([H][H]) = CCC(C)CN(C)N=O: opening of the four-membered ring with hydrogen, -35.3, -28.1
- CN(CC1CCC1)N=O + methane (C) = methylcyclobutane (CC1CCC1) + CN(C)N=O: exchange of groups with methane, 4.6, 2.2
- CN(CC1CCC1)N=O + chlorine (ClCl) = CN(CC1(Cl)CCC1)N=O + hydrogen chloride (Cl): chlorination of a saturated carbon, -32.5, -31.4
- CN(CC1CO1)N=O + chlorine (ClCl) = CN(N=O)C(Cl)C1CO1 + hydrogen chloride (Cl): chlorination of a saturated carbon, -28.3, -27.4
- CN(CC1CO1)N=O + water (O) = CN(CC(O)CO)N=O: opening of the epoxide with water, -22.7, -11.7
- CN(CC1CO1)N=O + methane (C) = methyloxirane (CC1CO1) + CN(C)N=O: exchange of groups with methane, 3.8, 1.4
- CN(CC1CO1)N=O + chlorine (ClCl) = O=NN(CCl)CC1CO1 + hydrogen chloride (Cl): chlorination of a saturated carbon, -28.5, -27.7
- CN(CCC#N)N=O + water (O) = CN(CCC(N)=O)N=O: addition of water to the C≡N bond, -19.4, -8.2
- CN(CCC#N)N=O + chlorine (ClCl) = N#CCCN(CCl)N=O + hydrogen chloride (Cl): chlorination of a saturated carbon, -26.2, -25.8
- CN(CCC#N)N=O + chlorine (ClCl) = CN(N=O)C(Cl)CC#N + hydrogen chloride (Cl): chlorination of a saturated carbon, -26.2, -26.0
- CN(CCC#N)N=O + methane (C) = acetonitrile (CC#N) + CCN(C)N=O: exchange of groups with methane, 1.2, -0.6
- CN(CCC#N)N=O + methane (C) = CCC#N + CN(C)N=O: exchange of groups with methane, 3.6, 0.7
- CN(CCCO)N=O + methane (C) = CCN(C)N=O + ethanol (CCO): exchange of groups with methane, 5.6, 2.0
- CN(CCCO)N=O = CN(CCC=O)N=O + hydrogen ([H][H]): loss of hydrogen from the alcohol, 20.7, 10.3
- CN(CCCO)N=O + chlorine (ClCl) = O=NN(CCl)CCCO + hydrogen chloride (Cl): chlorination of a saturated carbon, -23.9, -24.4
- CN(CCCO)N=O = C=CCN(C)N=O + water (O): loss of water, 11.8, -0.7
- CN(CCCO)N=O + chlorine (ClCl) = CN(CCC(O)Cl)N=O + hydrogen chloride (Cl): chlorination of a saturated carbon, -31.2, -31.6
- CN(CCCO)N=O + methane (C) = CCCN(C)N=O + methanol (CO): exchange of groups with methane, 8.1, 4.8
- CN(CCF)N=O + chlorine (ClCl) = CN(N=O)C(Cl)CF + hydrogen chloride (Cl): chlorination of a saturated carbon, -28.3, -28.2
- CN(CCF)N=O + chlorine (ClCl) = O=NN(CCl)CCF + hydrogen chloride (Cl): chlorination of a saturated carbon, -27.0, -26.5
- CN(CCF)N=O + methane (C) = CCF + CN(C)N=O: exchange of groups with methane, 3.3, 0.7
- CN(CCF)N=O + methane (C) = CCN(C)N=O + fluoromethane (CF): exchange of groups with methane, 5.3, 3.7